Computed conformers (gas phase, atoms numbered as in the SMILES, hydrogens last, machine-learned potential, ±0.004 eV):

**CC(C)(C)c1cnc(OCc2ccncc2)[nH]1**

{"conformer": "1", "shape": "C1-C2-C5-C6 -1°; N7-C8-O9-C10 -7°; C8-O9-C10-C11 -84°; O9-C10-C11-C12 -84°", "delta_e_ev": 0.000}
{"conformer": "2", "shape": "C1-C2-C5-C6 -3°; N7-C8-O9-C10 -8°; C8-O9-C10-C11 -86°; O9-C10-C11-C12 -87°", "delta_e_ev": 0.001}
{"conformer": "3", "shape": "C1-C2-C5-C6 0°; N7-C8-O9-C10 -8°; C8-O9-C10-C11 -78°; O9-C10-C11-C12 114°", "delta_e_ev": 0.003}
{"conformer": "4", "shape": "C1-C2-C5-C6 -116°; N7-C8-O9-C10 2°; C8-O9-C10-C11 -176°; O9-C10-C11-C12 -152°", "delta_e_ev": 0.018}
{"conformer": "5", "shape": "C1-C2-C5-C6 1°; N7-C8-O9-C10 0°; C8-O9-C10-C11 180°; O9-C10-C11-C12 89°", "delta_e_ev": 0.033}

**CC(C)(C)c1cnc2c(c1)ncn2C(=O)O**

{"conformer": "1", "shape": "C1-C2-C5-C6 0°; C12-N13-C14-O15 0°; N13-C14-O16-H29 0°; hydrogen bond O16-H···N7 1.82 Å", "delta_e_ev": 0.000}
{"conformer": "2", "shape": "C1-C2-C5-C6 -180°; C12-N13-C14-O15 0°; N13-C14-O16-H29 -180°", "delta_e_ev": 0.255}
{"conformer": "3", "shape": "C1-C2-C5-C6 0°; C12-N13-C14-O15 0°; N13-C14-O16-H29 -180°", "delta_e_ev": 0.262}
{"conformer": "4", "shape": "C1-C2-C5-C6 180°; C12-N13-C14-O15 180°; N13-C14-O16-H29 180°", "delta_e_ev": 0.306}

**CC(C)(C)c1cnc2c3c(ccc2c1)CCCC3**

{"conformer": "1", "shape": "C1-C2-C5-C6 180°", "delta_e_ev": 0.000}
{"conformer": "2", "shape": "C1-C2-C5-C6 2°", "delta_e_ev": 0.172}

**CC(C)(C)c1cnc2ccc(C#N)cc2c1**

{"conformer": "1", "shape": "C1-C2-C5-C6 -180°", "delta_e_ev": 0.000}
{"conformer": "2", "shape": "C1-C2-C5-C6 0°", "delta_e_ev": 0.042}

**CC(C)(C)c1cnc2ccccc2n1**

{"conformer": "1", "shape": "C1-C2-C5-C6 -180°", "delta_e_ev": 0.000}
{"conformer": "2", "shape": "C1-C2-C5-C6 -121°", "delta_e_ev": 0.007}

**CC(C)(C)c1cnc2n[nH]nc2c1**

{"conformer": "1", "shape": "C1-C2-C5-C6 -60°", "delta_e_ev": 0.000}
{"conformer": "2", "shape": "C1-C2-C5-C6 0°", "delta_e_ev": 0.054}